Proton affinities, computed (isolated molecules, 298.15 K, ±0.02 eV)

**C=COC(C)C=C**

ion formed: atom, proton affinity (eV)
- C=C[OH+]C(C)C=C: O, 8.310

**C#CCCN(C=O)CO**

- C#CCCN(C=[OH+])CO: O, 9.102

**C#Cc1cnccc1F**

- C#Cc1c[nH+]ccc1F: N, 9.415

**FC1CN1**

- FC1C[NH2+]1: N, 8.925

**N#CC1C=CCCC1**

- [NH+]#CC1C=CCCC1: N, 8.444

**C=Cc1ccncc1N**

- C=Cc1cc[nH+]cc1N: N, 10.004
- C=Cc1ccncc1[NH3+]: N, 8.959